# Reaction thermochemistry (computed, gas phase, 298.15 K, ±0.9 kcal/mol)

reaction	type	reaction enthalpy (kcal/mol)
Cc1ccc2cccc(C=O)c2c1 + nitric acid (O[N+](=O)[O-]) → Cc1ccc2cccc(C=O)c2c1[N+](=O)[O-] + water (O)	nitration of the aromatic ring with nitric acid	-20.6
COc1cc(CCCc2cccnc2)ccn1 + chlorine (ClCl) → COc1cc(CCCc2cccnc2)cc(Cl)n1 + hydrogen chloride (Cl)	chlorination of the aromatic ring	-30.9